Isomers, calculated (gas phase, 298.15 K):

**C9H13FO (±0.9 kJ/mol)**

isomer: ΔH relative to the lowest isomer listed (kJ/mol)
C=CC[C@@H](C=C)OC/C=C\F: 0.0
C=CC[C@@H](C=C)OC/C=C/F: 1.3

**C9H13ClF3NO3S (±1.2 kJ/mol)**

O/N=C/[C@@H](O)C[C@H]1CC[C@@H]([C@@H](Cl)OC(F)(F)F)S1: 0.0
O/N=C/[C@@H](O)C[C@H]1CC[C@@H]([C@H](Cl)OC(F)(F)F)S1: 1.0
O/N=C/[C@@H](O)C[C@@H]1CC[C@@H]([C@@H](Cl)OC(F)(F)F)S1: 1.6
O/N=C/[C@@H](O)C[C@H]1CC[C@H]([C@@H](Cl)OC(F)(F)F)S1: 3.3

**C11H10FNO3 (±1.1 kJ/mol)**

CC(=O)CC(=O)O/N=C/c1ccc(F)cc1: 0.0
CC(=O)CC(=O)O/N=C\c1ccc(F)cc1: 10.8

**C6H9NO2 (±0.8 kJ/mol)**

CC(=O)C/C=C\C(N)=O: 0.0
CC(=O)C/C=C/C(N)=O: 2.2

**C16H26N2O3SSi (±1.4 kJ/mol)**

C[Si](C)(C)[C@@]12CCCC[C@@H]([C@H](OC(N)=O)c3nccs3)[C@@H]1OC2: 0.0
C[Si](C)(C)[C@@]12CCCC[C@H]([C@@H](OC(N)=O)c3nccs3)[C@H]1OC2: 24.3
C[Si](C)(C)[C@@]12CCCC[C@@H]([C@@H](OC(N)=O)c3nccs3)[C@H]1OC2: 31.0
C[Si](C)(C)[C@@]12CCCC[C@@H]([C@H](OC(N)=O)c3nccs3)[C@H]1OC2: 33.7

**C10H12FN (±2 kJ/mol)**

NCc1cccc(/C=C/CF)c1: 0.0
F[C@@H](Cc1ccncc1)C1CC1: 24.5
FCc1ncccc1C1CCC1: 30.2
FN1CC[C@@H](c2ccccc2)C1: 119.2

**C11H14O4 (±1 kJ/mol)**

Cc1ccc([C@@H](O)[C@@H](O)CC(=O)O)cc1: 0.0
Cc1ccc([C@@H](O)[C@H](O)CC(=O)O)cc1: 1.4

**C12H21NOS (±1 kJ/mol)**

CO[C@@H]1CC[C@@H]2[C@H]3CS[C@H]3CCN[C@H]2C1: 0.0
CO[C@@H]1CC[C@@H]2[C@@H]3CS[C@H]3CCN[C@@H]2C1: 12.6
CO[C@@H]1CC[C@@H]2[C@@H]3CS[C@@H]3CCN[C@H]2C1: 16.7
CO[C@@H]1CC[C@@H]2[C@@H]3CS[C@@H]3CCN[C@@H]2C1: 30.2